Bonds broken and formed (calculated, isolated molecules, 298.15 K, bond dissociation enthalpies in kJ/mol, from a machine-learned potential, ±2 kJ/mol):

CC(=O)OC(C)CCBr + chlorine, ClCl -> CC(=O)OCl + CC(Cl)CCBr
Broken: O-C in CC(=O)OC(C)CCBr 379.6, Cl-Cl in chlorine, ClCl 242.0
Formed: O-Cl in CC(=O)OCl 196.7, C-Cl in CC(Cl)CCBr 359.8
ΔH = 621.6 - 556.5 = 65.1 kJ/mol